Electron affinities of radicals (calculated, isolated molecules, 298.15 K, machine-learned potential, ±1.9 kJ/mol)

radical,anion,electron affinity (kJ/mol)
[CH2]C(=O)CCOB(O)O,[CH2-]C(=O)CCOB(O)O,262
CC(=O)[CH]COB(O)O,CC(=O)[CH-]COB(O)O,266
CC(=O)CCOB([O])O,CC(=O)CCOB([O-])O,341
[CH2]C(=O)COB(O)O,[CH2-]C(=O)COB(O)O,264
CC(=O)[CH]OB(O)O,CC(=O)[CH-]OB(O)O,216
CC(=O)COB([O])O,CC(=O)COB([O-])O,359
[CH2]C(=O)NCOB(O)O,[CH2-]C(=O)NCOB(O)O,226
CC(=O)[N]COB(O)O,CC(=O)[N-]COB(O)O,338
CC(=O)NCOB([O])O,CC(=O)NCOB([O-])O,361
CCCOB([O])O,CCCOB([O-])O,316
COB([O])O,COB([O-])O,303
COC(=O)[CH]OB(O)O,COC(=O)[CH-]OB(O)O,185
COC(=O)COB([O])O,COC(=O)COB([O-])O,337
COCCOB([O])O,COCCOB([O-])O,320
N#C[CH]OB(O)O,N#C[CH-]OB(O)O,177
N#CCOB([O])O,N#CCOB([O-])O,373
[NH]CCOB(O)O,[NH-]CCOB(O)O,104
NCCOB([O])O,NCCOB([O-])O,326
NCOB([O])O,NCOB([O-])O,332
[O]C(=O)CCOB(O)O,O=C([O-])CCOB(O)O,397
O=C(O)[CH]COB(O)O,O=C(O)[CH-]COB(O)O,259
[O]B(O)OCCC(=O)O,O=C(O)CCOB([O-])O,379
[O]B(O)OC[N+](=O)[O-],O=[N+]([O-])COB([O-])O,380